Calculated geometry (isolated molecules, Å, at the energy minimum):

44
C15H20N6O3
O -0.500 0.086 5.025
H 1.460 0.825 1.746
C -2.838 1.100 -1.211
C 2.229 -1.363 3.373
H -0.082 -2.662 -3.838
C 0.465 -0.578 -3.673
C 0.550 -1.867 -4.201
C 0.543 -1.813 1.567
C -1.333 1.476 -1.058
H 2.288 0.677 4.018
C 1.256 -2.382 2.788
C -2.692 3.301 -1.463
H 2.744 0.775 -5.500
H -0.154 -2.544 1.154
H -2.794 3.311 -2.552
N 1.244 0.391 -4.125
N -0.548 1.005 -2.190
C 0.661 -0.230 4.932
C -0.515 -0.280 -2.570
H -3.171 0.330 -0.525
H 3.019 -1.159 2.647
N -0.646 1.089 0.168
C -0.199 -0.518 1.924
H -1.120 3.249 -0.170
N -1.337 2.932 -1.106
H -2.970 4.265 -1.051
H 1.182 -0.692 5.794
C 0.752 0.514 2.516
N 2.201 -1.191 -5.630
H -0.962 -0.767 2.669
H -3.030 0.780 -2.238
O -3.532 2.298 -0.921
C -0.922 -0.026 0.710
H 1.277 -1.593 0.785
H 0.512 -2.656 3.542
N 1.409 -2.162 -5.169
H -1.667 -0.708 0.297
H 2.715 -1.764 4.266
C 1.522 -0.044 3.708
O -1.210 -1.170 -2.098
H 0.127 1.644 -2.582
H 0.194 1.401 2.813
C 2.084 0.020 -5.097
H 1.789 -3.296 2.524
SMILES: O=C[C@H]1CCC[C@H](/C=N/[C@@]2(NC(=O)c3cnncn3)COCN2)C1

44
C15H20N6O3
C -1.040 1.676 1.618
H -2.082 0.880 -2.361
C 4.330 1.532 1.385
C -3.634 -0.593 -2.054
C 0.754 0.830 0.454
H 0.863 -0.103 2.427
C 0.233 -0.164 1.541
H -0.762 -2.691 -0.351
C -2.859 -2.694 -0.892
H -4.261 -0.214 -2.861
N 6.629 2.889 1.693
H -1.062 -2.723 -2.080
N 1.032 0.263 -0.860
C -1.265 -0.761 -1.204
N 4.300 2.838 1.183
H 0.503 -0.759 -2.484
N 6.649 1.569 1.896
H -3.578 -2.570 -2.902
C -3.799 -2.105 -1.938
C 5.476 3.454 1.353
H 5.505 4.523 1.199
C -2.180 -0.207 -2.304
C -1.404 -2.286 -1.138
H -1.849 -0.602 -3.270
C -3.266 -2.332 0.520
C 5.518 0.893 1.745
H -0.843 1.732 -0.402
N 1.979 1.461 0.917
H 2.113 2.431 0.676
O -1.086 0.273 1.835
N -0.261 1.880 0.411
H 5.548 -0.173 1.910
H -4.829 -2.349 -1.682
O -4.322 -1.833 0.823
H -2.908 -3.789 -0.923
H 0.203 -1.191 1.189
H -2.053 2.054 1.516
O 3.084 -0.485 1.341
H -1.574 -0.348 -0.244
H -2.518 -2.574 1.300
C 3.070 0.728 1.205
H -3.981 -0.123 -1.132
C 0.161 -0.396 -1.512
H -0.536 2.160 2.458
SMILES: O=C[C@H]1CCC[C@H](/C=N\[C@]2(NC(=O)c3cnncn3)COCN2)C1

44
C15H20N6O3
H 1.116 -1.587 1.489
C 0.901 -0.936 0.642
H 1.247 -0.762 -1.448
C 0.156 1.265 0.031
O 1.385 1.430 -1.958
C 0.025 1.328 -2.318
C -0.134 -3.727 -0.284
N -0.636 0.822 -1.110
H -2.541 5.673 0.200
H 1.268 3.006 -0.620
C -1.241 -4.586 -0.828
N -3.066 6.061 2.155
N -0.567 2.209 0.877
C -1.809 4.143 1.539
H 3.282 -4.207 0.045
C -2.480 5.324 1.220
H -2.319 4.216 4.716
O -1.198 3.720 -0.713
H 1.360 -4.835 -1.363
C -1.155 3.335 0.448
H 2.318 1.635 -0.153
O -2.198 -4.968 -0.200
H -0.954 -1.879 -1.083
C 1.144 -1.553 -0.712
H -1.576 1.185 -1.038
H -0.595 1.995 1.862
C 2.350 -3.647 0.131
H -0.389 -3.487 0.750
C 2.451 -2.361 -0.685
N -1.738 3.723 2.791
N -2.999 5.645 3.421
H 3.266 -1.737 -0.314
H 0.128 -2.743 -2.172
H -0.044 0.614 -3.136
C -0.028 -2.453 -1.127
C -2.349 4.515 3.678
H -1.122 -4.870 -1.894
H 1.105 -5.408 0.280
H -0.372 2.302 -2.616
H 2.227 -3.418 1.192
N 0.512 0.225 0.989
H 2.701 -2.619 -1.718
C 1.182 -4.509 -0.333
C 1.387 1.921 -0.634
SMILES: O=C[C@H]1CCC[C@H](/C=N\[C@@]2(NC(=O)c3cnncn3)COCN2)C1